# Calculated vibrations (gas phase, harmonic)

## COC(=O)N1CCN[C@@]1(C=O)/N=C/c1nnns1, C8H10N6O3S

Frequencies (harmonic, cm-1): 28, 33, 50, 66, 91, 102, 120, 124, 146, 158, 181, 193, 250, 260, 314, 339, 345, 360, 394, 454, 508, 579, 590, 601, 654, 669, 683, 723, 728, 786, 790, 814, 855, 901, 918, 939, 961, 985, 1000, 1041, 1057, 1077, 1084, 1153, 1181, 1190, 1205, 1228, 1240, 1256, 1280, 1285, 1295, 1320, 1364, 1375, 1390, 1423, 1471, 1485, 1494, 1497, 1511, 1513, 1533, 1689, 1766, 1779, 3049, 3055, 3065, 3070, 3116, 3120, 3145, 3155, 3182, 3500
Zero-point energy: 5.538 eV
Entropy at 298.15 K (vibrations below 60 cm^-1 counted as 60): 556.8 J/(mol K)
Rotational constants (GHz): 0.662, 0.215, 0.193

## CC(=O)NC[C@@H](C)N, C5H12N2O

Frequencies (harmonic, cm-1): 24, 57, 89, 112, 226, 242, 271, 290, 317, 426, 452, 510, 535, 632, 658, 846, 898, 904, 956, 986, 1011, 1042, 1060, 1116, 1166, 1199, 1214, 1268, 1316, 1337, 1395, 1408, 1413, 1426, 1481, 1494, 1501, 1503, 1516, 1554, 1658, 1740, 2999, 3029, 3053, 3057, 3106, 3116, 3121, 3142, 3148, 3482, 3574, 3636
Zero-point energy: 4.817 eV
Entropy at 298.15 K (vibrations below 60 cm^-1 counted as 60): 409.7 J/(mol K)
Rotational constants (GHz): 4.466, 0.983, 0.841